## Calculated isomers (isolated molecules, 298.15 K)

### C6H12FN (±0.18 kcal/mol)

isomer	ΔH relative to the lowest isomer listed (kcal/mol)
C[C@H]1CC[C@H](F)CN1	0.0
C[C@H]1CC[C@@H](F)CN1	0.0

### C8H18BBrN2O3S (±0.3 kcal/mol)

isomer	ΔH relative to the lowest isomer listed (kcal/mol)
CN1C[C@](N)(B(O)O)[C@H](C[C@@H](O)S)C[C@H]1Br	0.0
CN1C[C@](N)(B(O)O)[C@H](C[C@H](O)S)C[C@H]1Br	8.1
CN1C[C@](N)(B(O)O)[C@H](C[C@@H](O)S)C[C@@H]1Br	8.8
CN1C[C@](N)(B(O)O)[C@@H](C[C@H](O)S)C[C@H]1Br	10.7

### C15H22F3NO4S (±0.3 kcal/mol)

isomer	ΔH relative to the lowest isomer listed (kcal/mol)
O=C(O[C@H]1CCC[C@H]2[C@H](OC(F)(F)F)C[C@]21CCO)N1CCCS1	0.0
O=C(O[C@H]1CCC[C@H]2[C@@H](OC(F)(F)F)C[C@]21CCO)N1CCCS1	3.0
O=C(O[C@H]1CCC[C@H]2[C@H](OC(F)(F)F)C[C@@]21CCO)N1CCCS1	8.5
O=C(O[C@H]1CCC[C@H]2[C@@H](OC(F)(F)F)C[C@@]21CCO)N1CCCS1	14.3

### C12H16N2O2 (±0.7 kcal/mol)

isomer	ΔH relative to the lowest isomer listed (kcal/mol)
CO/C(CCc1ccccc1)=N/CC(N)=O	0.0
CO/C(Cc1ccc(N)cc1)=N/CC(C)=O	13.9
C/N=C(/CNC(C)=O)c1ccc(OC)cc1	14.2
CO/C(CCC(C)=O)=N/Cc1ccncc1	19.9
C=C(C)C[C@H](CN)c1ccc([N+](=O)[O-])cc1	75.6
C=CC[C@H](CN)Cc1ccc([N+](=O)[O-])cc1	78.4